Binding of pairs of molecules (calculated, gas phase, best geometry found, against the relaxed molecules far apart, ±0.4 kJ/mol):

{"pair": "N (ammonia) with OCCO (ethylene glycol)", "interaction_energy_kj_per_mol": -31, "closest_contact": "N···H 1.90 Å"}
{"pair": "C1CCOC1 (tetrahydrofuran) with FC(F)F (fluoroform)", "interaction_energy_kj_per_mol": -21, "closest_contact": "O···H 2.22 Å"}
{"pair": "NC(N)=[NH2+] (guanidinium) with C1=CCC=C1 (cyclopentadiene)", "interaction_energy_kj_per_mol": -61, "closest_contact": "H···C 2.31 Å"}